## Computed electron affinities of radicals (gas phase, 298.15 K, from a machine-learned potential, ±0.5 kcal/mol)

radical: anion | electron affinity (kcal/mol)
[CH2]C(=O)C=NCC1CCC1: [CH2-]C(=O)C=NCC1CCC1 | 48.9
[CH2]C(=O)C=NCOC(C)=O: [CH2-]C(=O)C=NCOC(C)=O | 49.9
[CH2]C(=O)OCN=CC(C)=O: [CH2-]C(=O)OCN=CC(C)=O | 51.9
[CH2]C(=O)C=NCS: [CH2-]C(=O)C=NCS | 54.3
CC(=O)C=NC[S]: CC(=O)C=NC[S-] | 58.8
[CH2]C(=O)CC=NCC(=O)O: [CH2-]C(=O)CC=NCC(=O)O | 58.6
CC(=O)CC=N[CH]C(=O)O: CC(=O)CC=N[CH-]C(=O)O | 54.6
CC(=O)CC=NCC([O])=O: CC(=O)CC=NCC(=O)[O-] | 90.9
[CH2]C(=O)CC=NCC(N)=O: [CH2-]C(=O)CC=NCC(N)=O | 57.3
CC(=O)[CH]C=NCC(N)=O: CC(=O)[CH-]C=NCC(N)=O | 63.5
CC(=O)CC=N[CH]C(N)=O: CC(=O)CC=N[CH-]C(N)=O | 45.9
CC(=O)CC=NCC([NH])=O: CC(=O)CC=NCC([NH-])=O | 78.6
[CH2]C(=O)CC=NCOC(F)(F)F: [CH2-]C(=O)CC=NCOC(F)(F)F | 55.3
CC(=O)[CH]C=NCOC(F)(F)F: CC(=O)[CH-]C=NCOC(F)(F)F | 64.2
[CH2]C(=O)CN=CC#N: [CH2-]C(=O)CN=CC#N | 58.9
CC(=O)[CH]N=CC#N: CC(=O)[CH-]N=CC#N | 63.4
[CH2]C(=O)CN=CCN: [CH2-]C(=O)CN=CCN | 48.7
CC(=O)[CH]N=CCN: CC(=O)[CH-]N=CCN | 44.6
CC(=O)CN=CC[NH]: CC(=O)CN=CC[NH-] | 32.6
[CH2]C(=O)CN=CCc1ccccc1: [CH2-]C(=O)CN=CCc1ccccc1 | 51.0
CC(=O)[CH]N=CCc1ccccc1: CC(=O)[CH-]N=CCc1ccccc1 | 44.8
[CH2]C(=O)CN=CN(C)C: [CH2-]C(=O)CN=CN(C)C | 43.6
CC(=O)[CH]N=CN(C)C: CC(=O)[CH-]N=CN(C)C | 31.4
[CH2]C(=O)CN=COC(C)=O: [CH2-]C(=O)CN=COC(C)=O | 51.9
CC(=O)[CH]N=COC(C)=O: CC(=O)[CH-]N=COC(C)=O | 47.9
[CH2]C(=O)OC=NCC(C)=O: [CH2-]C(=O)OC=NCC(C)=O | 61.8
[CH2]C(=O)NC=NCN: [CH2-]C(=O)NC=NCN | 50.5
CC(=O)[N]C=NCN: CC(=O)[N-]C=NCN | 72.8